Bond dissociation enthalpies, calculated (isolated molecules, 298.15 K, machine-learned potential, ±2 kJ/mol)

COC(=O)c1cncc(CN)c1:

bond: radicals formed; bond dissociation enthalpy (kJ/mol)
C-N: [CH2]c1cncc(C(=O)OC)c1 + amino radical, [NH2]; 307.8
C-H: COC(=O)c1cncc([CH]N)c1 + hydrogen atom, [H]; 332.0
C-O: methyl radical, [CH3] + NCc1cncc(C([O])=O)c1; 368.9
C-C: COC(=O)c1c[c]cnc1 + [CH2]N; 402.2
C-H: [CH2]OC(=O)c1cncc(CN)c1 + hydrogen atom, [H]; 415.3
N-H: COC(=O)c1cncc(C[NH])c1 + hydrogen atom, [H]; 419.7
C-O: methoxy radical, C[O] + NCc1cncc([C]=O)c1; 421.2
C-H: COC(=O)c1cn[c]c(CN)c1 + hydrogen atom, [H]; 447.4
C-C: CO[C]=O + NCc1c[c]cnc1; 448.2
C-H: COC(=O)c1[c]ncc(CN)c1 + hydrogen atom, [H]; 452.7
C-H: COC(=O)c1[c]c(CN)cnc1 + hydrogen atom, [H]; 477.4

[N-]=[N+]=NC=Cc1ccccc1:

C-N: [N]=[N+]=[N-] + [CH]=Cc1ccccc1; 360.7
C-H: [N-]=[N+]=NC=[C]c1ccccc1 + hydrogen atom, [H]; 446.0
C-H: [N-]=[N+]=N[C]=Cc1ccccc1 + hydrogen atom, [H]; 450.8
C-H: [N-]=[N+]=NC=Cc1c[c]ccc1 + hydrogen atom, [H]; 472.0
C-H: [N-]=[N+]=NC=Cc1[c]cccc1 + hydrogen atom, [H]; 472.4
C-H: [N-]=[N+]=NC=Cc1cc[c]cc1 + hydrogen atom, [H]; 473.1
C-C: [CH]=CN=[N+]=[N-] + phenyl radical, [c]1ccccc1; 493.8

CSCNC(=O)c1cccc(SC)c1:

C-S: C[S] + [CH2]NC(=O)c1cccc(SC)c1; 281.3
C-S: CSCNC(=O)c1cccc([S])c1 + methyl radical, [CH3]; 285.8
C-S: methyl radical, [CH3] + CSc1cccc(C(=O)NC[S])c1; 314.6
C-S: CSCNC(=O)c1c[c]ccc1 + C[S]; 364.0
C-N: [CH2]SC + CSc1cccc(C([NH])=O)c1; 368.1
C-H: CS[CH]NC(=O)c1cccc(SC)c1 + hydrogen atom, [H]; 381.0
C-H: [CH2]Sc1cccc(C(=O)NCSC)c1 + hydrogen atom, [H]; 395.4
C-H: [CH2]SCNC(=O)c1cccc(SC)c1 + hydrogen atom, [H]; 396.2
C-N: CSC[NH] + CSc1cccc([C]=O)c1; 404.8
C-C: CSCN[C]=O + CSc1c[c]ccc1; 425.6
N-H: CSC[N]C(=O)c1cccc(SC)c1 + hydrogen atom, [H]; 441.6
C-H: CSCNC(=O)c1[c]c(SC)ccc1 + hydrogen atom, [H]; 463.9
C-H: CSCNC(=O)c1[c]ccc(SC)c1 + hydrogen atom, [H]; 466.5
C-H: CSCNC(=O)c1c[c]cc(SC)c1 + hydrogen atom, [H]; 472.1
C-H: CSCNC(=O)c1cc[c]c(SC)c1 + hydrogen atom, [H]; 475.0

O=CCP:

C-P: [CH2]C=O + [PH2]; 271.8
C-C: formyl radical, [CH]=O + [CH2]P; 336.4
P-H: O=CC[PH] + hydrogen atom, [H]; 343.2
C-H: O=C[CH]P + hydrogen atom, [H]; 373.7
C-H: O=[C]CP + hydrogen atom, [H]; 374.2